A distorted molecule: computed positions (Å) and forces (kcal/mol/Å, ±0.2); atoms in the order of the SMILES, hydrogens last

# CSC[C@H](Br)[S@@](C)=O

Energy above the relaxed shape: 59.3 kcal/mol

atom x y z Fx Fy Fz
C1 -1.138 1.599 2.044 0.1 1.8 -0.5
S2 -0.674 -0.140 2.210 0.7 0.5 -1.5
C3 -1.165 -0.759 0.581 3.8 8.8 1.3
C4 -0.001 -1.118 -0.323 1.7 -17.1 4.4
Br5 1.061 -2.562 0.412 -0.7 -37.5 10.4
S6 1.360 0.009 -0.417 -115.3 140.2 -38.3
C7 1.931 -0.300 -2.018 26.5 -31.2 -9.9
O8 0.174 1.398 -1.044 65.8 -63.6 43.2
H9 -0.799 2.088 2.953 -0.2 -0.3 1.0
H10 -2.218 1.702 1.968 -0.1 -0.7 0.4
H11 -0.653 2.048 1.181 1.0 -2.1 -1.9
H12 -1.752 0.012 0.083 2.6 0.3 -0.5
H13 -1.788 -1.642 0.710 2.6 -1.8 -1.2
H14 -0.351 -1.450 -1.301 5.4 6.8 -0.3
H15 1.191 -0.462 -2.799 -6.1 4.2 11.2
H16 2.464 -1.216 -1.771 13.4 -9.7 -24.0
H17 2.631 0.473 -2.321 -1.3 1.3 6.3